# Bonds broken and formed (computed, isolated molecules, 298.15 K, bond dissociation enthalpies in kcal/mol, ±0.6 kcal/mol)

C=CC(OC(=O)Cc1ccc(F)cc1)C(F)(F)F + [H][H] → C=CC(OC(=O)Cc1ccccc1)C(F)(F)F + F; broken C-F in C=CC(OC(=O)Cc1ccc(F)cc1)C(F)(F)F 125.9, H-H in [H][H] 104.1; formed C-H in C=CC(OC(=O)Cc1ccccc1)C(F)(F)F 113.0, F-H in F 136.3; ΔH 230.0 - 249.3 = -19.3 kcal/mol

C=CC(OC(=O)Cc1ccco1)P(C)C + ClCl → Cl + C=CC(OC(=O)Cc1occc1Cl)P(C)C; broken H-C in C=CC(OC(=O)Cc1ccco1)P(C)C 120.3, Cl-Cl in ClCl 57.8; formed H-Cl in Cl 103.0, C-Cl in C=CC(OC(=O)Cc1occc1Cl)P(C)C 102.4; ΔH 178.1 - 205.4 = -27.3 kcal/mol

C=CC(OC(C)=O)C(=C)C + O → C=CC(O)C(=C)C + CC(=O)O; broken C-O in C=CC(OC(C)=O)C(=C)C 65.3, O-H in O 118.6; formed C-O in C=CC(O)C(=C)C 71.8, O-H in CC(=O)O 109.3; ΔH 183.9 - 181.1 = 2.8 kcal/mol

C=CC(OC(C)=O)C(C)(C)C + [H][H] → CC=O + C=CC(O)C(C)(C)C; broken C-O in C=CC(OC(C)=O)C(C)(C)C 100.3, H-H in [H][H] 104.1; formed C-H in CC=O 89.1, O-H in C=CC(O)C(C)(C)C 106.3; ΔH 204.4 - 195.4 = 9.0 kcal/mol